Electron affinities of radicals (calculated, isolated molecules, 298.15 K, ±0.5 kcal/mol)

radical: anion; electron affinity (kcal/mol)
- C[C](CC(=O)O)S(C)(=O)=O: C[C-](CC(=O)O)S(C)(=O)=O; 55.5
- CC([CH]C(=O)O)S(C)(=O)=O: CC([CH-]C(=O)O)S(C)(=O)=O; 60.3
- CC(CC([O])=O)S(C)(=O)=O: CC(CC(=O)[O-])S(C)(=O)=O; 93.7
- [CH2]S(=O)(=O)C(C)CC(=O)O: [CH2-]S(=O)(=O)C(C)CC(=O)O; 67.1
- C[C](CC(C)(C)C)C(N)=O: C[C-](CC(C)(C)C)C(N)=O; 31.9
- CC(CC(C)(C)C)C([NH])=O: CC(CC(C)(C)C)C([NH-])=O; 68.1
- CC(CC(C)(C)C)O[O]: CC(CC(C)(C)C)O[O-]; 31.4